Reaction energies (computed, gas phase, 298.15 K, ±0.017 to 0.03 eV)

reaction: heat of reaction (eV)
OCNCC1CC1 + hydrogen ([H][H]) = CCCCNCO: -1.532
OCNCC1CC1 + chlorine (ClCl) = OCNCC1CC1Cl + hydrogen chloride (Cl): -1.198
OCNCCl + chlorine (ClCl) = OCNC(Cl)Cl + hydrogen chloride (Cl): -1.108
OCNCCl + chlorine (ClCl) = OC(Cl)NCCl + hydrogen chloride (Cl): -1.376
OCNCS = O=CNCS + hydrogen ([H][H]): 0.079
OCNCS + chlorine (ClCl) = OC(Cl)NCS + hydrogen chloride (Cl): -1.468
OCNCc1ccccc1 + nitric acid (O[N+](=O)[O-]) = O=[N+]([O-])c1ccccc1CNCO + water (O): -1.279
OCNCc1ccccc1 + nitric acid (O[N+](=O)[O-]) = O=[N+]([O-])c1cccc(CNCO)c1 + water (O): -1.328
SCNCBr + chlorine (ClCl) = SC(Cl)NCBr + hydrogen chloride (Cl): -1.227
SCNCBr + chlorine (ClCl) = SCNC(Cl)Br + hydrogen chloride (Cl): -1.110
SCNCCc1ccccc1 + nitric acid (O[N+](=O)[O-]) = O=[N+]([O-])c1cccc(CCNCS)c1 + water (O): -1.322
SCNCCc1ccccc1 + chlorine (ClCl) = SCNCCc1cccc(Cl)c1 + hydrogen chloride (Cl): -1.280